**Enthalpies of homolysis of CSc1ccc2nc(C(C)=O)[nH]c2c1, computed (isolated molecules, 298.15 K, from a machine-learned potential, ±0.6 kcal/mol)**

bond  radicals formed                       enthalpy of homolysis (kcal/mol)
C-S   [CH3] + CC(=O)c1nc2ccc([S])cc2[nH]1   65.7
C-S   C[S] + CC(=O)c1nc2cc[c]cc2[nH]1       85.9
C-C   CSc1ccc2n[c][nH]c2c1 + C[C]=O         105.1
C-C   CSc1ccc2nc([C]=O)[nH]c2c1 + [CH3]     91.2
C-H   [CH2]Sc1ccc2nc(C(C)=O)[nH]c2c1 + [H]  93.0
C-H   CSc1[c]cc2nc(C(C)=O)[nH]c2c1 + [H]    112.1
C-H   CSc1c[c]c2nc(C(C)=O)[nH]c2c1 + [H]    114.5
C-H   [CH2]C(=O)c1nc2ccc(SC)cc2[nH]1 + [H]  95.4
N-H   CSc1ccc2c(c1)[N]C(C(C)=O)=N2 + [H]    99.5
C-H   CSc1[c]c2[nH]c(C(C)=O)nc2cc1 + [H]    112.6